# Geometry, calculated (isolated molecules, Å, at the energy minimum)

## C=CCCSC(=O)CCF, C7H11FOS

21
C=CCCSC(=O)CCF
S 0.932 -1.106 0.882
H -1.316 -0.468 1.247
H -2.377 1.953 1.183
F 1.924 -0.758 -2.992
C -1.383 2.243 1.507
C 1.084 -2.411 -1.532
H 0.586 -3.383 -1.519
C -0.250 1.405 1.002
H 0.703 1.837 1.310
H 0.201 -1.718 -3.367
H 2.075 -2.532 -1.098
C 1.186 -1.932 -2.959
C -1.240 3.286 2.323
C -0.361 -0.025 1.525
C 0.239 -1.469 -0.699
O -0.820 -1.033 -1.082
H -2.091 3.856 2.666
H -0.261 3.599 2.663
H -0.266 1.374 -0.088
H -0.263 -0.054 2.609
H 1.700 -2.663 -3.581

Rotational constants (GHz): 2.160, 0.488, 0.450

## C=CCCSC(=O)CCOC, C8H14O2S

25
C=CCCSC(=O)CCOC
C -0.052 2.259 0.568
C -0.615 2.392 1.964
O -1.963 1.987 1.920
S -0.497 0.488 -1.487
H 1.496 -3.540 -0.982
H -0.404 -1.722 -0.653
H -2.027 1.245 3.852
H -3.577 1.670 3.092
H 2.253 -3.146 -3.924
C 1.376 -1.530 -1.878
O 0.489 -0.053 0.894
H -0.666 2.811 -0.143
C -0.100 -1.268 -1.595
H -0.048 1.759 2.654
H 1.655 -1.074 -2.829
H -0.542 3.431 2.306
C 0.051 0.804 0.163
H 0.959 2.670 0.537
H 1.964 -1.053 -1.092
H 2.264 -4.724 -2.961
C 2.079 -3.660 -2.987
C -2.538 1.964 3.206
H -0.726 -1.665 -2.393
H -2.493 2.952 3.675
C 1.662 -2.999 -1.908

Rotational constants (GHz): 2.500, 0.343, 0.333

## C=CCCSC(=O)COC(F)(F)F, C7H9F3O2S

22
C=CCCSC(=O)COC(F)(F)F
H 0.907 -3.248 1.546
O 1.600 0.804 -1.621
H 0.505 -1.196 -2.241
H 1.657 -1.473 -0.030
C -0.719 3.058 1.301
C 0.351 2.595 -0.724
F -0.114 4.229 1.528
H -1.815 -2.414 0.417
C 0.888 -2.174 -0.362
H 0.284 3.155 -1.653
C 0.572 1.135 -1.079
C -1.080 -2.851 1.078
H -1.454 -3.334 1.969
F -1.916 3.094 1.849
F 0.011 2.126 1.919
S -0.759 0.055 -0.688
H 1.421 -2.957 -0.910
H 1.215 2.949 -0.164
C -0.037 -1.470 -1.339
C 0.228 -2.797 0.832
H -0.881 -2.099 -1.617
O -0.864 2.813 -0.011

Rotational constants (GHz): 1.145, 0.393, 0.335

## C=CCCSC(=O)Cc1ccc(Cl)cc1, C12H13ClOS

28
C=CCCSC(=O)Cc1ccc(Cl)cc1
H 1.743 -1.953 -0.848
C 0.616 -2.833 0.744
C 0.980 2.890 0.790
C -1.605 -1.666 -0.457
H 0.791 3.878 1.218
C 0.267 0.760 1.880
H 1.297 0.474 2.049
Cl -0.837 -3.908 2.750
H 0.765 -0.849 -2.750
C -0.039 1.914 1.289
H -2.739 -2.540 1.151
C -0.648 -2.985 1.297
C -1.764 -2.408 0.705
H -1.079 2.165 1.111
H -2.466 -1.199 -0.916
S 1.394 1.513 -1.585
C 0.960 3.043 -0.733
C -0.219 0.821 -1.815
H 1.975 2.578 1.112
O -1.248 1.414 -1.603
C -0.346 -1.500 -1.032
H -0.028 3.326 -1.092
H -1.000 -0.785 -2.953
H -0.499 0.068 2.201
H 1.471 -3.290 1.220
C 0.758 -2.086 -0.419
H 1.682 3.789 -1.060
C -0.180 -0.631 -2.253

Rotational constants (GHz): 0.880, 0.278, 0.247